## Conformers, computed (isolated molecules, atoms numbered as in the SMILES, hydrogens last, ±0.4 kJ/mol)

### C[S@](=O)/C=C(\Cc1ccccc1)C1CC1

conformer,shape,relative energy (kJ/mol)
1,C1-S2-C4-C5 -152°; C4-C5-C6-C7 -109°; C5-C6-C7-C8 -112°; C4-C5-C13-C14 -96°,0.00
2,C1-S2-C4-C5 -147°; C4-C5-C6-C7 -110°; C5-C6-C7-C8 65°; C4-C5-C13-C14 -16°,0.34
3,C1-S2-C4-C5 -127°; C4-C5-C6-C7 112°; C5-C6-C7-C8 -70°; C4-C5-C13-C14 24°,1.79
4,C1-S2-C4-C5 -122°; C4-C5-C6-C7 103°; C5-C6-C7-C8 -82°; C4-C5-C13-C14 -90°,2.05
5,C1-S2-C4-C5 -124°; C4-C5-C6-C7 109°; C5-C6-C7-C8 -47°; C4-C5-C13-C14 156°,4.25

### CC(=O)N(C)[C@H]1NC[C@H](CNc2cnccn2)[C@]2(O)CCC[C@H]2N1

conformer,shape,relative energy (kJ/mol)
1,C1-C2-N4-C5 -172°; C2-N4-C6-N7 148°; C8-C9-C10-N11 150°; C9-C10-N11-C12 -70°; C10-N11-C12-C13 169°; hydrogen bond O19-H···N7 2.02 Å,0.00
2,C1-C2-N4-C5 -172°; C2-N4-C6-N7 148°; C8-C9-C10-N11 53°; C9-C10-N11-C12 -173°; C10-N11-C12-C13 -166°; hydrogen bond O19-H···N7 1.99 Å,3.47
3,C1-C2-N4-C5 5°; C2-N4-C6-N7 -63°; C8-C9-C10-N11 -65°; C9-C10-N11-C12 -145°; C10-N11-C12-C13 -165°; hydrogen bond N7-H···O3 2.21 Å; hydrogen bond O19-H···O3 2.08 Å; hydrogen bond N24-H···O3 2.25 Å,5.05
4,C1-C2-N4-C5 6°; C2-N4-C6-N7 -69°; C8-C9-C10-N11 169°; C9-C10-N11-C12 165°; C10-N11-C12-C13 -167°; hydrogen bond N7-H···O3 2.29 Å; hydrogen bond N11-H···O19 2.17 Å; hydrogen bond N24-H···O3 2.15 Å,6.43
5,C1-C2-N4-C5 3°; C2-N4-C6-N7 65°; C8-C9-C10-N11 -69°; C9-C10-N11-C12 -120°; C10-N11-C12-C13 -26°; hydrogen bond N7-H···O3 2.13 Å; hydrogen bond N11-H···N7 2.10 Å; hydrogen bond N24-H···O19 2.16 Å,6.79

### CC(=O)N(C)[C@H]1NC[C@H](CNc2cnccn2)[C@@]2(O)CCC[C@H]2N1

conformer,shape,relative energy (kJ/mol)
1,C1-C2-N4-C5 178°; C2-N4-C6-N7 94°; C8-C9-C10-N11 -67°; C9-C10-N11-C12 -179°; C10-N11-C12-C13 -14°; hydrogen bond N11-H···O19 2.05 Å; hydrogen bond O19-H···N7 2.14 Å,0.00
2,C1-C2-N4-C5 174°; C2-N4-C6-N7 81°; C8-C9-C10-N11 157°; C9-C10-N11-C12 -59°; C10-N11-C12-C13 -21°,18.62
3,C1-C2-N4-C5 10°; C2-N4-C6-N7 -70°; C8-C9-C10-N11 63°; C9-C10-N11-C12 -103°; C10-N11-C12-C13 -10°; hydrogen bond N24-H···O3 2.17 Å,19.38
4,C1-C2-N4-C5 -179°; C2-N4-C6-N7 122°; C8-C9-C10-N11 -169°; C9-C10-N11-C12 -77°; C10-N11-C12-C13 -168°,20.74
5,C1-C2-N4-C5 178°; C2-N4-C6-N7 97°; C8-C9-C10-N11 -70°; C9-C10-N11-C12 -167°; C10-N11-C12-C13 -161°,22.72

### O=S(=O)(NC1CCCCC1)[C@]12CC[C@H]1C[C@H](Cl)N2

conformer,shape,relative energy (kJ/mol)
1,O1-S2-N4-C5 137°; S2-N4-C5-C6 84°; O1-S2-C11-C12 -83°; N4 on C5 equatorial,0.00
2,O1-S2-N4-C5 148°; S2-N4-C5-C6 153°; O1-S2-C11-C12 26°; N4 on C5 axial,6.76
3,O1-S2-N4-C5 174°; S2-N4-C5-C6 109°; O1-S2-C11-C12 52°; N4 on C5 equatorial,7.42
4,O1-S2-N4-C5 21°; S2-N4-C5-C6 142°; O1-S2-C11-C12 -178°; N4 on C5 equatorial,8.23
5,O1-S2-N4-C5 -176°; S2-N4-C5-C6 130°; O1-S2-C11-C12 173°; N4 on C5 equatorial,10.70

### O=S(=O)(NC1CCCCC1)[C@]12CC[C@H]1C[C@@H](Cl)N2

conformer,shape,relative energy (kJ/mol)
1,O1-S2-N4-C5 -139°; S2-N4-C5-C6 80°; O1-S2-C11-C12 -69°; N4 on C5 axial,0.00
2,O1-S2-N4-C5 11°; S2-N4-C5-C6 153°; O1-S2-C11-C12 -71°; N4 on C5 axial,10.50
3,O1-S2-N4-C5 -2°; S2-N4-C5-C6 154°; O1-S2-C11-C12 46°,15.22
4,O1-S2-N4-C5 63°; S2-N4-C5-C6 170°; O1-S2-C11-C12 -171°; N4 on C5 axial,18.49
5,O1-S2-N4-C5 -3°; S2-N4-C5-C6 162°; O1-S2-C11-C12 28°,21.72

### O=S(=O)(NC1CCCCC1)[C@]12CC[C@@H]1C[C@H](Cl)N2

conformer,shape,relative energy (kJ/mol)
1,O1-S2-N4-C5 -18°; S2-N4-C5-C6 -154°; O1-S2-C11-C12 13°; N4 on C5 axial,0.00
2,O1-S2-N4-C5 14°; S2-N4-C5-C6 155°; O1-S2-C11-C12 -107°; N4 on C5 axial; hydrogen bond N18-H···O1 2.28 Å,6.84
3,O1-S2-N4-C5 -177°; S2-N4-C5-C6 92°; O1-S2-C11-C12 113°; N4 on C5 axial,10.88
4,O1-S2-N4-C5 -82°; S2-N4-C5-C6 134°; O1-S2-C11-C12 3°; N4 on C5 axial; hydrogen bond N18-H···O3 2.26 Å,16.95
5,O1-S2-N4-C5 -12°; S2-N4-C5-C6 171°; O1-S2-C11-C12 2°,22.28